## Computed torsional profiles (gas phase, the rest relaxed at each angle, atoms numbered as in the SMILES, hydrogens last, ±0.1 kcal/mol)

### C/N=C/NC(C)=O

N2-C3-N4-C5 angle (degrees),torsional energy (kcal/mol)
0,8.7
15,8.8
30,9.1
45,9.6
60,10.3
75,11.1
90,9.4
105,7.1
120,4.8
135,2.8
150,1.2
165,0.3
180,0.0
195,0.3
210,1.2
225,2.8
240,4.8
255,7.1
270,9.4
285,11.1
300,10.3
315,9.6
330,9.1
345,8.8

### C[Si](C)(C)/C=C/C=N

C1-Si2-C5-C6 angle (degrees),torsional energy (kcal/mol)
0,0.0
15,0.2
30,0.6
45,0.9
60,1.1
75,0.9
90,0.6
105,0.2
120,0.0
135,0.2
150,0.5
165,0.9
180,1.1
195,0.9
210,0.5
225,0.2
240,0.0
255,0.2
270,0.6
285,0.9
300,1.1
315,0.9
330,0.6
345,0.2

### C/C=C(/C)O

C2-C3-O5-H13 angle (degrees),torsional energy (kcal/mol)
0,0.0
15,0.3
30,1.0
45,2.0
60,3.1
75,3.8
90,4.0
105,3.7
120,2.9
135,2.0
150,1.4
165,1.0
180,0.8
195,1.0
210,1.4
225,2.0
240,2.9
255,3.7
270,4.0
285,3.8
300,3.1
315,2.0
330,1.0
345,0.3